# Calculated electron affinities of radicals (gas phase, 298.15 K, from a machine-learned potential, ±0.6 kcal/mol)

{"radical": "CN(C)c1cccc(C(=O)[CH]N)c1", "anion": "CN(C)c1cccc(C(=O)[CH-]N)c1", "electron_affinity_kcal_per_mol": 30.2}
{"radical": "CN(C)c1cccc(C(=O)C[NH])c1", "anion": "CN(C)c1cccc(C(=O)C[NH-])c1", "electron_affinity_kcal_per_mol": 33.1}